Calculated bond lengths and angles of C#CN1CCO[C@@H](N(C)C)C1 (gas phase, atoms numbered as in the SMILES, hydrogens last)

bond: length (Å)
C1#C2: 1.207
C2-N3: 1.350
N3-C4: 1.464
C4-C5: 1.513
C5-O6: 1.415
O6-C7: 1.433
C7-N8: 1.427
N8-C9: 1.458
N8-C10: 1.456
C7-C11: 1.519
C11-N3: 1.467
C1-H12: 1.060
C4-H13: 1.097
C4-H14: 1.088
C5-H15: 1.096
C5-H16: 1.088
C7-H17: 1.097
C9-H18: 1.086
C9-H19: 1.088
C9-H20: 1.095
C10-H21: 1.089
C10-H22: 1.089
C10-H23: 1.096
C11-H24: 1.087
C11-H25: 1.095

angle: value (degrees)
C1-C2-N3: 179.3
C2-N3-C4: 114.7
C2-N3-C11: 114.2
C4-N3-C11: 112.1
N3-C4-C5: 108.3
C4-C5-O6: 110.8
C5-O6-C7: 111.2
O6-C7-N8: 110.6
O6-C7-C11: 109.6
N8-C7-C11: 112.9
C7-N8-C9: 114.8
C7-N8-C10: 111.6
C9-N8-C10: 110.2
C7-C11-N3: 108.5